**Spider of single atoms of C and H, C19H20, computed**

Start (Å):
H (1.18, -0.03, 0.05); C (0.64, 0.86, -0.05); H (-0.28, 1.10, 0.09); C (-0.96, 0.41, 0.05); H (-0.96, -0.38, -0.05); C (-0.25, -1.17, -0.10); H (0.74, -0.85, -0.02); C (2.01, 0.92, 0.65); H (2.91, 1.18, 0.96); C (3.60, 1.57, 0.04); H (4.33, 1.76, -0.77); C (0.85, 1.98, 0.51); H (1.17, 3.04, 0.95); C (1.50, 3.58, -0.03); H (1.73, 4.42, -0.78); C (-0.85, 2.02, 0.54); H (-1.34, 2.96, 0.88); C (-1.64, 3.60, 0.22); H (-1.88, 4.25, -0.78); C (-2.06, 0.79, 0.53); H (-3.00, 1.13, 0.82); C (-3.61, 1.50, 0.02); H (-4.32, 1.75, -0.72); C (-2.14, -0.84, 0.44); H (-2.96, -1.11, 0.84); C (-3.61, -1.55, 0.07); H (-4.21, -1.83, -0.79); C (-0.96, -2.12, 0.54); H (-1.13, -2.95, 0.89); C (-1.42, -3.64, 0.13); H (-1.82, -4.27, -0.80); C (0.79, -1.98, 0.53); H (1.17, -2.95, 0.88); C (1.49, -3.65, 0.10); H (1.83, -4.35, -0.82); C (2.08, -0.78, 0.57); H (3.04, -1.24, 0.96); C (3.62, -1.55, 0.02); H (4.29, -1.62, -0.82)

Relaxed: C12H12, C3H4 and 2 C2H2
Energy released: 9413 kJ/mol, ±2%